# Tautomers, calculated (gas phase, 298.15 K, machine-learned potential, ±2 kJ/mol)

tautomer A: tautomer B, ΔH (A to B) (kJ/mol), ΔG (A to B) (kJ/mol)
- COC(O)=C1CCNCC(CO)C(Br)C1: COC(=O)C1CCNCC(CO)C(Br)C1, -94.7, -93.8
- COC(O)=C1CCSC1: COC(=O)C1CCSC1, -117.7, -113.8
- COC(O)=C1CNCC(C)C1: COC(=O)C1CNCC(C)C1, -119.2, -115.2
- COC(=O)C1CNCC1CN=O: COC(=O)C1CNCC1C=NO, -65.1, -63.1
- COC(O)=C1CNCC1C=NO: COC(=O)C1CNCC1C=NO, -98.5, -99.4
- COC(O)=C1CNCC1CN=O: COC(=O)C1CNCC1C=NO, -163.8, -163.3
- COC(O)=C1CNCCC2CCCC12: COC(=O)C1CNCCC2CCCC21, -119.2, -116.6
- COC(O)=C1CNNC1OC=C(O)c1cccnc1: COC(=O)C1CNNC1OCC(=O)c1cccnc1, -139.7, -139.1
- COC(O)=C1CNNC1OCC(=O)c1cccnc1: COC(=O)C1CNNC1OCC(=O)c1cccnc1, -88.7, -90.2
- COC(=O)C1CNNC1OC=C(O)c1cccnc1: COC(=O)C1CNNC1OCC(=O)c1cccnc1, -21.6, -22.8